## Geometry, computed (gas phase, Å, at the energy minimum)

### C1C[C@H]2CCONC[C@H]2C1, C8H15NO

Rotational constants (GHz): 2.306, 1.177, 0.923

25
C8H15NO
C -0.2337 1.9573 -1.2047
C 0.6801 1.9595 0.0375
C 0.6352 0.5154 0.5482
C -0.6745 0.2659 1.3008
C -0.7052 -1.0312 2.0913
O -0.0836 -2.1119 1.4131
N -0.5704 -2.1609 0.0638
C 0.5581 -1.7603 -0.7704
C 0.7445 -0.2506 -0.7874
C -0.2383 0.4942 -1.7022
H -1.2409 2.2772 -0.9408
H 0.1279 2.6468 -1.9653
H 1.7023 2.2074 -0.2533
H 0.3674 2.6829 0.7904
H 1.4790 0.2916 1.2053
H -1.5106 0.2825 0.6027
H -0.8393 1.0840 2.0074
H -0.1268 -0.9388 3.0111
H -1.7351 -1.2912 2.3518
H -0.7373 -3.1514 -0.0723
H 0.3479 -2.1102 -1.7850
H 1.4707 -2.2533 -0.4218
H 1.7561 -0.0631 -1.1622
H -1.2302 0.0504 -1.6103
H 0.0565 0.4078 -2.7475

### C=C(CO/C=C/C)C(C)=O, C8H12O2

Rotational constants (GHz): 3.302, 0.558, 0.481

22
C8H12O2
C 0.0245 -1.5606 -1.9158
C 0.4201 -0.3879 -1.4131
C 0.0627 0.0820 -0.0364
O -0.7295 -0.8965 0.6003
C -1.1312 -0.5933 1.8633
C -0.8639 0.5080 2.5677
C -1.3833 0.6957 3.9596
C 1.2603 0.5683 -2.1831
C 1.6919 0.2180 -3.5836
O 1.5887 1.6214 -1.6677
H 0.3026 -1.8642 -2.9138
H -0.5847 -2.2317 -1.3301
H -0.4786 1.0303 -0.0974
H 0.9733 0.2710 0.5391
H -1.7335 -1.3948 2.2691
H -0.2587 1.2993 2.1479
H -0.5675 0.8135 4.6732
H -1.9825 -0.1584 4.2725
H -2.0062 1.5876 4.0316
H 2.2821 1.0383 -3.9784
H 0.8259 0.0478 -4.2218
H 2.2876 -0.6939 -3.5831

### C=C(CO/C=C\C)C(C)=O, C8H12O2

Rotational constants (GHz): 3.415, 0.595, 0.542

22
C8H12O2
C 0.1094 0.0278 -1.3744
C -1.0191 0.0805 -0.6614
C -1.1073 -0.3960 0.7639
O 0.1381 -0.8298 1.2732
C 0.9548 0.1774 1.7015
C 2.2540 -0.0096 1.9271
C 2.9786 -1.2987 1.7073
C -2.2943 0.6027 -1.2221
C -2.3332 1.1092 -2.6408
O -3.2914 0.6083 -0.5232
H 0.1433 0.3714 -2.3975
H 1.0191 -0.3620 -0.9418
H -1.5267 0.3945 1.3910
H -1.7845 -1.2453 0.8273
H 0.4679 1.1314 1.8702
H 2.8026 0.8402 2.3088
H 2.3190 -2.0455 1.2728
H 3.3663 -1.6949 2.6463
H 3.8311 -1.1581 1.0421
H -2.0741 0.3124 -3.3370
H -3.3358 1.4659 -2.8525
H -1.6176 1.9182 -2.7808

### N#CC(=O)CCC(=O)C=O, C6H5NO3

Rotational constants (GHz): 3.729, 0.643, 0.632

15
C6H5NO3
N -3.0040 2.5263 -1.5538
C -2.3914 1.6525 -1.1064
C -1.5700 0.5457 -0.5724
O -2.0459 -0.2423 0.2034
C -0.1603 0.4971 -1.0944
C 0.6561 -0.5695 -0.3968
C 0.8977 -0.2200 1.0464
O 0.6214 0.8485 1.5417
C 1.5529 -1.2790 1.9221
O 1.8911 -2.3514 1.4904
H 0.2767 1.4885 -0.9655
H -0.2169 0.3171 -2.1702
H 0.1715 -1.5447 -0.4368
H 1.6278 -0.6949 -0.8782
H 1.6934 -0.9738 2.9704

### CC/N=C/CC(=O)OC, C6H11NO2

Rotational constants (GHz): 4.789, 0.611, 0.578

20
C6H11NO2
C -2.8751 -0.3457 -2.0004
C -1.4427 -0.6285 -2.4192
N -0.6721 -1.0723 -1.2687
C 0.3031 -0.3447 -0.9167
C 1.1423 -0.7086 0.2659
C 1.2337 0.4252 1.2541
O 0.7799 1.5289 1.0913
O 1.9040 0.0522 2.3536
C 2.0420 1.0822 3.3396
H -2.9052 0.4660 -1.2751
H -3.3170 -1.2284 -1.5430
H -3.4758 -0.0602 -2.8626
H -0.9972 0.2602 -2.8825
H -1.4281 -1.4341 -3.1541
H 0.5676 0.5735 -1.4496
H 0.7352 -1.5907 0.7555
H 2.1616 -0.9501 -0.0457
H 2.6024 0.6337 4.1514
H 1.0641 1.4097 3.6814
H 2.5774 1.9319 2.9248

### N[C@H]1C[C@](Cl)(Nc2nncc3ccccc23)c2nsnc21, C13H11ClN6S

Rotational constants (GHz): 0.549, 0.161, 0.136

32
C13H11ClN6S
N -4.5966 -0.3289 -0.9841
C -3.5655 -1.2242 -0.4718
C -2.1504 -0.7535 -0.9026
C -1.5451 0.0492 0.2738
Cl -2.0658 1.8155 0.1163
N -0.1488 -0.0645 0.4840
C 0.7854 0.3241 -0.4611
N 0.3521 0.5454 -1.6754
N 1.2271 0.9044 -2.6597
C 2.4889 1.0506 -2.3703
C 3.0450 0.8277 -1.0787
C 4.4183 0.9738 -0.7996
C 4.8894 0.7144 0.4651
C 4.0058 0.2989 1.4794
C 2.6614 0.1534 1.2234
C 2.1627 0.4264 -0.0663
C -2.2954 -0.5025 1.4420
N -2.0946 -0.4433 2.7381
S -3.3370 -1.2920 3.3928
N -4.1220 -1.7408 2.0246
C -3.4243 -1.2319 1.0294
H -5.5010 -0.5886 -0.6119
H -4.4095 0.6220 -0.6877
H -3.7664 -2.2222 -0.8572
H -2.1713 -0.1765 -1.8193
H -1.5067 -1.6200 -1.0527
H 0.1097 0.1188 1.4410
H 3.1285 1.3519 -3.1907
H 5.0882 1.2856 -1.5894
H 5.9416 0.8227 0.6859
H 4.3884 0.0890 2.4678
H 2.0077 -0.1848 2.0150